**Tautomeric equilibria, calculated (isolated molecules, 298.15 K, from a machine-learned potential, ±1.9 kJ/mol)**

tautomer A: tautomer B; ΔH (A to B) (kJ/mol); ΔG (A to B) (kJ/mol); B at equilibrium (%)
C=COCC(=C)C(=C)O: C=COCC(=C)C(C)=O; -51.3; -53.3; >99
C=COCC(=C)CC(=C)O: C=COCC(=C)CC(C)=O; -47.0; -50.8; >99
C=COCC(C)=CC(=C)O: C=COCC(=C)CC(C)=O; -39.7; -44.0; >99
C=COCC(C)=CC(C)=O: C=COCC(=C)CC(C)=O; 12.5; 11.4; <1
C=COCC(=C)C=C(C)O: C=COCC(=C)CC(C)=O; -23.3; -27.9; >99